# Enthalpies of homolysis (computed, isolated molecules, 298.15 K, from a machine-learned potential, ±0.5 kcal/mol)

## CC(=O)Oc1ccc2ccoc2c1

bond	radicals formed	enthalpy of homolysis (kcal/mol)
C-H	CC(=O)Oc1ccc2[c]coc2c1 + hydrogen atom, [H]	120.3
C-H	CC(=O)Oc1ccc2c[c]oc2c1 + hydrogen atom, [H]	119.7
C-H	CC(=O)Oc1[c]c2occc2cc1 + hydrogen atom, [H]	117.2
C-H	CC(=O)Oc1[c]cc2ccoc2c1 + hydrogen atom, [H]	114.4
C-H	CC(=O)Oc1c[c]c2ccoc2c1 + hydrogen atom, [H]	113.7
C-O	CC([O])=O + [c]1ccc2ccoc2c1	99.7
C-H	[CH2]C(=O)Oc1ccc2ccoc2c1 + hydrogen atom, [H]	98.5
C-C	methyl radical, [CH3] + O=[C]Oc1ccc2ccoc2c1	93.1
C-O	acetyl radical, C[C]=O + [O]c1ccc2ccoc2c1	72.7

## C=CC(SC=CC#N)C(C)C

bond	radicals formed	enthalpy of homolysis (kcal/mol)
C-C	[CH]=CSC(C=C)C(C)C + [C]#N	133.2
C-H	[CH]=CC(SC=CC#N)C(C)C + hydrogen atom, [H]	111.5
C-H	C=[C]C(SC=CC#N)C(C)C + hydrogen atom, [H]	107.9
C-H	C=CC(SC=[C]C#N)C(C)C + hydrogen atom, [H]	107.1
C-H	C=CC(S[C]=CC#N)C(C)C + hydrogen atom, [H]	105.9
C-H	[CH2]C(C)C(C=C)SC=CC#N + hydrogen atom, [H]	101.7
C-H	C=CC(SC=CC#N)[C](C)C + hydrogen atom, [H]	96.0
C-C	vinyl radical, [CH]=C + CC(C)[CH]SC=CC#N	95.2
C-S	C=CC([S])C(C)C + [CH]=CC#N	90.0
C-C	C=CC([CH]C)SC=CC#N + methyl radical, [CH3]	87.5
C-H	C=C[C](SC=CC#N)C(C)C + hydrogen atom, [H]	82.9
C-C	C=C[CH]SC=CC#N + isopropyl radical, C[CH]C	71.3
C-S	C=C[CH]C(C)C + N#CC=C[S]	56.5

## COC(=O)C1CC(F)CCC1=O

bond	radicals formed	enthalpy of homolysis (kcal/mol)
C-F	COC(=O)C1C[CH]CCC1=O + fluorine atom, [F]	115.3
C-O	methoxy radical, C[O] + O=[C]C1CC(F)CCC1=O	102.0
C-H	[CH2]OC(=O)C1CC(F)CCC1=O + hydrogen atom, [H]	101.5
C-H	COC(=O)C1[CH]C(F)CCC1=O + hydrogen atom, [H]	100.4
C-H	COC(=O)C1CC(F)[CH]CC1=O + hydrogen atom, [H]	100.1
C-H	COC(=O)C1C[C](F)CCC1=O + hydrogen atom, [H]	99.9
C-H	COC(=O)C1CC(F)C[CH]C1=O + hydrogen atom, [H]	92.7
C-H	COC(=O)[C]1CC(F)CCC1=O + hydrogen atom, [H]	92.6
C-O	methyl radical, [CH3] + [O]C(=O)C1CC(F)CCC1=O	89.6
C-C	CO[C]=O + O=C1[CH]CC(F)CC1	84.2

## CN(C)CC(=O)Nc1cccc(F)c1

bond	radicals formed	enthalpy of homolysis (kcal/mol)
C-F	CN(C)CC(=O)Nc1c[c]ccc1 + fluorine atom, [F]	126.6
C-H	CN(C)CC(=O)Nc1cc[c]c(F)c1 + hydrogen atom, [H]	115.9
C-H	CN(C)CC(=O)Nc1[c]c(F)ccc1 + hydrogen atom, [H]	115.9
C-N	CN(C)CC([NH])=O + Fc1c[c]ccc1	115.1
C-H	CN(C)CC(=O)Nc1[c]ccc(F)c1 + hydrogen atom, [H]	114.2
C-H	CN(C)CC(=O)Nc1c[c]cc(F)c1 + hydrogen atom, [H]	113.1
N-H	CN(C)CC(=O)[N]c1cccc(F)c1 + hydrogen atom, [H]	101.9
C-H	[CH2]N(C)CC(=O)Nc1cccc(F)c1 + hydrogen atom, [H]	94.1
C-H	CN(C)[CH]C(=O)Nc1cccc(F)c1 + hydrogen atom, [H]	89.8
C-N	CN(C)C[C]=O + [NH]c1cccc(F)c1	86.4
C-C	[CH2]N(C)C + O=[C]Nc1cccc(F)c1	82.6
C-N	C[N]C + [CH2]C(=O)Nc1cccc(F)c1	78.8
C-N	methyl radical, [CH3] + C[N]CC(=O)Nc1cccc(F)c1	78.3

## O=c1cc(CCl)oc2ccccc12

bond	radicals formed	enthalpy of homolysis (kcal/mol)
C-H	O=c1[c]c(CCl)oc2ccccc12 + hydrogen atom, [H]	116.8
C-H	O=c1cc(CCl)oc2ccc[c]c12 + hydrogen atom, [H]	115.4
C-H	O=c1cc(CCl)oc2[c]cccc12 + hydrogen atom, [H]	115.4
C-H	O=c1cc(CCl)oc2cc[c]cc12 + hydrogen atom, [H]	113.6
C-H	O=c1cc(CCl)oc2c[c]ccc12 + hydrogen atom, [H]	113.2
C-C	O=c1c[c]oc2ccccc12 + [CH2]Cl	101.5
C-H	O=c1cc([CH]Cl)oc2ccccc12 + hydrogen atom, [H]	86.7
C-Cl	[CH2]c1cc(=O)c2ccccc2o1 + chlorine atom, [Cl]	69.6

## O=C(CCl)CB(O)O

bond	radicals formed	enthalpy of homolysis (kcal/mol)
B-O	O=C(CCl)C[B]O + hydroxyl radical, [OH]	151.2
O-H	[O]B(O)CC(=O)CCl + hydrogen atom, [H]	116.7
C-B	[CH2]C(=O)CCl + O[B]O	101.8
C-H	O=C([CH]B(O)O)CCl + hydrogen atom, [H]	91.8
C-H	O=C([CH]Cl)CB(O)O + hydrogen atom, [H]	89.1
C-C	O=[C]CCl + [CH2]B(O)O	84.2
C-C	O=[C]CB(O)O + [CH2]Cl	80.7
C-Cl	[CH2]C(=O)CB(O)O + chlorine atom, [Cl]	75.4

## OCC(O)CC(F)(F)F

bond	radicals formed	enthalpy of homolysis (kcal/mol)
C-F	OCC(O)C[C](F)F + fluorine atom, [F]	127.4
O-H	[O]C(CO)CC(F)(F)F + hydrogen atom, [H]	108.1
O-H	[O]CC(O)CC(F)(F)F + hydrogen atom, [H]	106.7
C-H	OCC(O)[CH]C(F)(F)F + hydrogen atom, [H]	102.9
C-C	[CH2]C(O)CO + F[C](F)F	100.9
C-O	OC[CH]CC(F)(F)F + hydroxyl radical, [OH]	97.1
C-O	hydroxyl radical, [OH] + [CH2]C(O)CC(F)(F)F	97.0
C-H	O[CH]C(O)CC(F)(F)F + hydrogen atom, [H]	96.4
C-H	OC[C](O)CC(F)(F)F + hydrogen atom, [H]	94.5
C-C	O[CH]CO + [CH2]C(F)(F)F	88.8
C-C	[CH2]O + O[CH]CC(F)(F)F	85.2

## O=S(=O)(CBr)NCF

bond	radicals formed	enthalpy of homolysis (kcal/mol)
C-F	[CH2]NS(=O)(=O)CBr + fluorine atom, [F]	112.4
N-H	O=S(=O)(CBr)[N]CF + hydrogen atom, [H]	107.3
C-H	O=S(=O)(CBr)N[CH]F + hydrogen atom, [H]	101.2
C-H	O=S(=O)([CH]Br)NCF + hydrogen atom, [H]	99.4
C-N	[NH]S(=O)(=O)CBr + [CH2]F	97.1
N-S	O=[S](=O)CBr + [NH]CF	77.3
C-S	O=[S](=O)NCF + [CH2]Br	71.3
C-Br	[CH2]S(=O)(=O)NCF + bromine atom, [Br]	68.7